Isomers (computed, gas phase, 298.15 K)

**C10H14ClN3O2S (±1.1 kJ/mol)**

isomer: ΔH relative to the lowest isomer listed (kJ/mol)
- CO[C@@H]1CSCC[C@]1(Cl)NC(=O)c1cn[nH]c1: 0.0
- CO[C@@H]1CSCC[C@@]1(Cl)NC(=O)c1cn[nH]c1: 4.3

**C10H10ClN3O3S (±1.2 kJ/mol)**

- C#C[C@@]1(CO)c2nnnc(Cl)c2C[C@@H]1S(C)(=O)=O: 0.0
- C#C[C@@]1(CO)c2nnnc(Cl)c2C[C@H]1S(C)(=O)=O: 15.0

**C13H23F3N4O2S (±4 kJ/mol)**

- CN[C@@H](OC(F)(F)F)N1CCC[C@@]1(N[C@H]1CCCN1)C(=O)SC: 0.0
- CC(C)(C)C[C@@](C)(CO)c1nsc(O[C@@H](CNN)C(F)(F)F)n1: 63.0

**C7H14F2N2O4S (±1.1 kJ/mol)**

- NS(=O)(=O)[C@@H]1CCC[C@@](O)(COC(F)F)N1: 0.0
- NS(=O)(=O)[C@@H]1CCC[C@](O)(COC(F)F)N1: 8.9

**C7H10N2O4S2 (±3 kJ/mol)**

- CCOCOCOC(=O)c1snnc1S: 0.0
- CS[C@@H]1CC[C@H](S(=O)(=O)c2ncon2)O1: 93.5

**C10H15N3O (±1 kJ/mol)**

- N[C@@H]1CCNC[C@H]1/C=N/c1ccco1: 0.0
- N[C@@H]1CCNC[C@@H]1/C=N/c1ccco1: 4.0
- N[C@@H]1CCNC[C@H]1/C=N\c1ccco1: 16.7
- N[C@@H]1CCNC[C@@H]1/C=N\c1ccco1: 19.0